**Calculated geometry (gas phase, Å, at the energy minimum)**

**C=C[C@H](O)CO, C4H8O2**

Rotational constants (GHz): 7.065, 2.149, 1.812

14
C=C[C@H](O)CO
H -0.9056 1.9655 0.4541
H 0.0255 1.2581 -2.4213
O -0.8428 1.4370 -0.3434
H 1.2772 -0.3095 2.2605
C -0.4006 -0.5126 1.0053
H 0.9005 -1.1719 -1.3411
C 0.0786 0.3704 -0.1008
H -0.8088 -0.8100 -1.6422
H -1.3801 -0.9569 0.8675
C 0.3024 -0.7553 2.1102
H -0.0722 -1.4049 2.8875
C 0.1693 -0.3702 -1.4199
O 0.5922 0.4829 -2.4607
H 1.0645 0.7773 0.1440

**CN(C)CC(C)(C)c1nnn(/C=C\n2cnnn2)n1, C10H17N9**

Rotational constants (GHz): 0.558, 0.315, 0.241

36
CN(C)CC(C)(C)c1nnn(/C=C\n2cnnn2)n1
H 1.0242 -1.1582 3.5014
N -0.7103 0.8824 -3.3893
C 0.8620 -1.9335 2.7549
N -0.7611 0.5149 2.4795
H 3.0054 1.7967 0.0332
H -4.0037 1.8269 0.8814
H 0.0582 -2.0086 -0.6147
C 0.5707 -1.3275 1.3842
H 1.9700 0.1581 -2.3452
H 2.0050 0.2216 1.7542
C 1.7913 -0.4855 0.9500
H 1.3683 2.1075 0.6482
C -1.0796 0.9340 -2.1349
C 2.2755 -0.3410 -1.4261
N -2.8205 1.4317 -3.3648
H -0.4430 0.7214 -1.2905
C 0.2693 -2.4239 0.3682
C -3.3053 1.5870 -1.0707
N -1.8205 1.1932 -4.1231
H 2.6582 -1.1523 0.8688
C -0.5813 -0.3774 1.4691
H 3.3667 -0.2523 -1.3236
H 1.1246 -3.0963 0.2930
N 1.5739 0.2499 -0.2944
N -2.1777 0.8194 0.9571
H 1.7539 -2.5579 2.6971
C 1.9335 1.6541 -0.1652
H 0.0316 -2.5569 3.0847
H -0.5979 -3.0056 0.6795
H 2.0241 -1.3948 -1.5145
H 1.6903 2.1759 -1.0909
N -2.3909 1.2670 -2.0802
N -1.4732 -0.2113 0.5048
H -4.1931 2.0436 -1.4780
N -1.7755 1.2630 2.1449
C -3.2230 1.4347 0.2518

**CN(C)[C@H](C=O)c1ccccc1, C10H13NO**

Rotational constants (GHz): 1.537, 0.659, 0.554

25
CN(C)[C@H](C=O)c1ccccc1
C -2.7157 1.5597 0.0251
H -0.0175 -0.8624 -1.6306
H 2.9488 -1.1931 -1.2060
H -0.8129 2.5000 2.6642
C 2.2672 -1.8765 -0.7017
H -0.1255 -2.7464 0.0617
H -3.0782 2.8231 1.7227
C 0.4015 -2.0750 0.7558
C 0.4903 -0.2865 -0.8419
C -0.5233 0.5542 -0.0999
H 0.8129 1.0338 1.5038
C 1.4259 0.6972 -1.5264
H -2.0694 0.2540 -1.5536
C -1.7971 0.7461 -0.6292
H 1.0084 -2.6813 1.4255
C -1.0902 2.0104 1.7412
H 2.8482 -2.4905 -0.0167
H 2.1256 1.2059 -0.8376
H -0.3375 -1.5389 1.3454
C -0.1722 1.1964 1.0884
O 1.4000 0.9490 -2.7037
N 1.2643 -1.1368 0.0518
H 1.8145 -2.5314 -1.4608
H -3.7045 1.6957 -0.3894
C -2.3639 2.1931 1.2118